Computed electron affinities of radicals (isolated molecules, 298.15 K, machine-learned potential, ±0.4 kcal/mol):

{"radical": "[O]c1cc(S)[nH]n1", "anion": "[O-]c1cc(S)[nH]n1", "electron_affinity_kcal_per_mol": 51.6}
{"radical": "Oc1cc([S])[nH]n1", "anion": "Oc1cc([S-])[nH]n1", "electron_affinity_kcal_per_mol": 59.2}
{"radical": "OC1=N[N]C(S)=C1", "anion": "Oc1cc(S)[n-]n1", "electron_affinity_kcal_per_mol": 61.2}